**Dissociation curves of N#Cc1ccccc1 and O=C=O, N···C, computed (gas phase, molecules kept rigid in the shapes that they have in contact, zero with the same shapes far apart, machine-learned potential, ±0.004 eV)**

{"distance_angstrom": 2.67, "interaction_energy_ev": -0.059}
{"distance_angstrom": 2.87, "interaction_energy_ev": -0.119}
{"distance_angstrom": 3.07, "interaction_energy_ev": -0.132}
{"distance_angstrom": 3.27, "interaction_energy_ev": -0.124}
{"distance_angstrom": 3.47, "interaction_energy_ev": -0.109}
{"distance_angstrom": 3.77, "interaction_energy_ev": -0.084}
{"distance_angstrom": 4.07, "interaction_energy_ev": -0.063}
{"distance_angstrom": 4.57, "interaction_energy_ev": -0.039}
{"distance_angstrom": 5.07, "interaction_energy_ev": -0.024}
{"distance_angstrom": 6.07, "interaction_energy_ev": -0.011}
{"distance_angstrom": 7.07, "interaction_energy_ev": -0.006}
{"distance_angstrom": 9.07, "interaction_energy_ev": -0.002}